Deprotonation enthalpies (computed, isolated molecules, 298.15 K, ±0.02 eV)

**CCC(C)OC(=O)CNC(C)=O**

| ion formed | atom | deprotonation enthalpy (eV) |
| --- | --- | --- |
| CCC(C)OC(=O)C[N-]C(C)=O | N | 15.402 |
| CCC(C)OC(=O)[CH-]NC(C)=O | C | 15.590 |
| [CH2-]C(=O)NCC(=O)OC(C)CC | C | 16.152 |

**CC(=O)Oc1ccc2ccc(O)nc2c1**

| ion formed | atom | deprotonation enthalpy (eV) |
| --- | --- | --- |
| CC(=O)Oc1ccc2ccc([O-])nc2c1 | O | 14.691 |
| [CH2-]C(=O)Oc1ccc2ccc(O)nc2c1 | C | 15.507 |